**Isomers of C18H24N2, calculated (gas phase, 298.15 K, ±0.04 eV)**

{"isomer": "CN[C@@H](Cc1cccc(C(C)(C)C)c1)c1ccccn1", "delta_h_relative_to_the_lowest_isomer_listed_ev": 0.000}
{"isomer": "C(=C\\N1C[C@@H]2CCC[C@@H]2[C@H]2CC[C@H]2C1)/c1ccccn1", "delta_h_relative_to_the_lowest_isomer_listed_ev": 1.327}